Distorted molecules: calculated positions (Å) and forces (eV/Å, ±0.009); atoms in the order of the SMILES, hydrogens last

O[C@H](Cl)C1CCC1

Energy above the relaxed shape: 8.501 eV

Positions:
O1 -2.375 -0.351 0.652
C2 -1.508 -0.910 0.087
Cl3 -1.309 -2.705 0.301
C4 -0.014 -0.138 0.439
C5 0.182 1.238 0.017
C6 1.428 1.278 0.000
C7 1.305 -0.464 -0.294
H8 -3.237 -0.790 0.390
H9 -1.346 -0.775 -0.984
H10 0.077 -0.479 1.475
H11 -0.373 1.484 -0.998
H12 -0.230 1.799 0.414
H13 2.104 1.525 -1.003
H14 2.082 1.230 0.754
H15 1.158 -0.819 -1.396
H16 1.877 -1.423 0.156

Forces:
O1 -11.158 3.921 5.520
C2 13.806 -2.966 -6.870
Cl3 -0.144 -0.078 0.370
C4 -2.189 -4.491 0.216
C5 -5.358 -11.945 -11.852
C6 15.974 -3.588 -7.890
C7 0.192 -3.023 -0.393
H8 0.828 1.155 0.698
H9 -1.190 -0.510 -0.687
H10 0.339 1.154 0.321
H11 1.322 -1.278 0.980
H12 -11.767 16.527 12.611
H13 -1.902 0.429 2.581
H14 1.745 0.719 3.435
H15 0.135 1.348 1.577
H16 -0.633 2.626 -0.614

CC(=O)C/C=C/CB(O)O

Energy above the relaxed shape: 9.533 eV

Positions:
C1 2.030 -2.861 -0.574
C2 1.137 -1.430 -0.329
O3 -0.036 -1.838 0.168
C4 1.626 -0.448 -0.743
C5 0.368 0.562 -0.697
C6 0.010 1.518 0.226
C7 -1.046 2.208 0.389
B8 -2.213 1.200 0.981
O9 -2.327 0.028 1.055
O10 -3.444 1.923 1.563
H11 2.197 -3.039 -1.659
H12 3.171 -2.526 -0.169
H13 1.716 -3.692 -0.159
H14 2.098 -0.353 -1.629
H15 2.310 0.063 0.026
H16 -0.181 0.608 -1.782
H17 0.779 1.599 0.941
H18 -1.622 2.524 -0.877
H19 -1.203 3.105 0.832
H20 -1.711 -0.503 0.746
H21 -4.093 1.253 1.801

Forces:
C1 4.546 7.296 -1.705
C2 -10.461 -26.020 7.772
O3 4.196 3.264 -1.594
C4 4.090 21.379 -1.634
C5 -1.016 2.204 -3.560
C6 10.205 -6.531 -2.577
C7 -11.846 2.175 -3.930
B8 -2.996 13.396 0.919
O9 -4.387 -7.261 2.296
O10 2.716 -0.689 -1.300
H11 -0.286 0.370 0.539
H12 -2.850 -1.262 -0.918
H13 -1.858 -3.621 2.479
H14 1.586 -0.365 -2.878
H15 -0.432 -0.982 -0.773
H16 0.884 -0.474 2.839
H17 0.838 0.042 1.479
H18 1.321 -1.098 3.334
H19 0.563 2.615 1.652
H20 4.966 -4.492 -2.395
H21 0.224 0.057 -0.041

c1coc([C@H]2C[C@@H]2[C@H]2CO2)c1

Energy above the relaxed shape: 1.485 eV

Positions:
C1 2.209 1.194 2.400
C2 2.601 1.506 1.228
O3 1.600 1.331 0.270
C4 0.614 0.614 0.880
C5 -0.551 0.246 0.053
C6 -0.993 1.172 -1.019
C7 -0.372 -0.175 -1.283
C8 -1.217 -1.309 -1.856
C9 -1.406 -2.518 -1.121
O10 -2.368 -1.549 -1.143
C11 0.938 0.533 2.260
H12 2.792 1.172 3.326
H13 3.449 2.096 0.825
H14 -1.390 -0.278 0.714
H15 -0.485 2.046 -1.225
H16 -2.107 1.161 -1.142
H17 0.620 -0.153 -1.757
H18 -1.297 -1.376 -2.865
H19 -1.576 -3.497 -1.648
H20 -0.839 -2.621 -0.042
H21 0.250 0.008 2.972

Forces:
C1 -1.169 -2.624 4.939
C2 1.526 3.233 -5.453
O3 0.808 -0.873 0.292
C4 0.678 0.716 2.589
C5 -1.148 -0.556 4.940
C6 -3.104 -1.880 -0.225
C7 0.596 -1.337 -3.820
C8 2.140 1.995 2.241
C9 2.681 -3.123 3.134
O10 -3.051 0.421 0.350
C11 -2.204 -0.792 -1.992
H12 -0.238 0.346 -0.558
H13 -0.683 -0.754 0.543
H14 1.819 1.161 -1.683
H15 1.026 1.487 -0.304
H16 1.226 0.345 0.033
H17 -0.313 0.064 0.618
H18 -0.289 0.130 -2.956
H19 -0.084 1.139 0.628
H20 -1.370 0.130 -2.771
H21 1.152 0.771 -0.546

O=C1[C@@H](C(F)F)CC[C@H]1F

Energy above the relaxed shape: 0.546 eV

Positions:
O1 -2.200 0.797 0.706
C2 -0.992 0.433 0.568
C3 -0.500 -0.620 -0.343
C4 -1.074 -0.514 -1.701
F5 -0.636 -1.523 -2.511
F6 -0.605 0.685 -2.321
C7 1.030 -0.428 -0.262
C8 1.196 0.042 1.170
C9 0.104 1.012 1.415
F10 0.435 2.238 0.807
H11 -0.797 -1.576 -0.001
H12 -2.186 -0.458 -1.730
H13 1.391 0.250 -0.947
H14 1.562 -1.373 -0.427
H15 2.179 0.518 1.339
H16 1.106 -0.774 1.877
H17 -0.119 1.270 2.408

Forces:
O1 3.572 -1.263 -0.756
C2 -5.562 1.837 1.675
C3 1.344 0.670 -1.064
C4 -0.353 1.621 -2.103
F5 -0.258 0.329 0.581
F6 -0.656 -1.483 0.876
C7 -0.653 -2.723 1.408
C8 1.974 0.448 0.509
C9 0.676 0.689 -1.697
F10 0.021 -0.171 -0.074
H11 -0.217 -1.029 0.740
H12 0.867 -0.135 0.007
H13 0.510 1.681 -1.460
H14 -0.178 0.251 -0.003
H15 -0.420 -0.282 0.014
H16 -0.060 -0.310 0.088
H17 -0.606 -0.129 1.258